# Calculated conformers (gas phase, atoms numbered as in the SMILES, hydrogens last, ±0.1 kcal/mol)

## C=C[C@@H]1CC[C@@H]2CO[C@@H]2C1

| conformer | shape | energy above the lowest (kcal/mol) |
| --- | --- | --- |
| 1 | C1-C2-C3-C4 -115° | 0.00 |
| 2 | C1-C2-C3-C4 -119° | 0.30 |
| 3 | C1-C2-C3-C4 -110° | 0.53 |
| 4 | C1-C2-C3-C4 117° | 0.56 |
| 5 | C1-C2-C3-C4 119° | 0.89 |

## C=C[C@@H]1CC[C@@H]2CO[C@H]2C1

| conformer | shape | energy above the lowest (kcal/mol) |
| --- | --- | --- |
| 1 | C1-C2-C3-C4 -4°; C2 on C3 axial; C7 on C6 equatorial; O8 on C9 equatorial | 0.00 |
| 2 | C1-C2-C3-C4 -121°; C2 on C3 axial; C7 on C6 equatorial; O8 on C9 equatorial | 0.43 |
| 3 | C1-C2-C3-C4 -118° | 2.38 |
| 4 | C1-C2-C3-C4 4° | 3.03 |